Geometry (calculated, isolated molecules, Å, at the energy minimum)

47
C15H24BrN3O3S
H 0.742 -4.574 -1.166
H 1.323 2.513 0.645
O -0.103 -1.473 2.586
C -1.749 2.175 0.609
C 1.321 -3.917 -0.536
C -0.432 1.643 -2.440
C 0.879 -2.178 2.756
H -0.015 3.692 -2.144
C 0.696 0.734 -0.400
O -1.590 0.847 -2.242
S 2.549 -1.418 -0.621
C -1.625 -0.451 -2.640
C -0.753 2.974 -1.785
C 0.632 -3.185 0.566
H -0.439 -3.288 0.665
H 2.338 -4.236 -0.350
H -3.068 -1.852 -2.748
C 1.686 -2.139 4.028
N 1.305 -3.056 1.813
C -0.607 1.780 1.565
H 2.590 -2.742 3.979
C -0.688 2.898 -0.266
H -1.732 3.314 -2.127
H 2.784 0.769 0.140
C 1.939 0.079 0.198
H -2.565 3.751 1.603
C 1.100 -2.429 -0.660
H -2.130 1.293 0.097
H -0.135 0.032 -0.277
O -0.719 -1.064 -3.141
H -3.556 3.118 0.474
N -2.846 -0.965 -2.336
H 2.152 -3.569 1.967
H 0.333 -2.119 -1.356
H 1.632 1.804 -2.025
H -0.486 2.543 2.337
H 1.142 0.166 -2.449
C 0.854 1.048 -1.887
H -0.591 3.913 0.129
C 0.387 2.005 0.399
H 1.750 -0.134 1.250
Br -0.216 1.954 -4.378
N -2.871 2.884 1.180
H -0.638 0.794 2.025
H -3.596 -0.335 -2.123
H 1.952 -1.106 4.239
H 1.064 -2.496 4.846
SMILES: CC(=O)N[C@@H]1C[C@@H]1SC[C@@H]1C[C@@](Br)(OC(N)=O)C[C@@H]2[C@H]1C[C@H]2N